**Computed electron affinities of radicals (gas phase, 298.15 K, from a machine-learned potential, ±0.5 kcal/mol)**

radical: anion; electron affinity (kcal/mol)
NCC([O])C(O)CCF: NCC([O-])C(O)CCF; 67.9
NCC(O)C([O])CCF: NCC(O)C([O-])CCF; 67.7
C=C[C](N)C(=O)OCO: C=C[C-](N)C(=O)OCO; 40.2
C=CC([NH])C(=O)OCO: C=CC([NH-])C(=O)OCO; 35.3
COCCCCCC[NH]: COCCCCCC[NH-]; 17.4
CC(CC[NH])CCN: CC(CC[NH-])CCN; 25.2
[O]c1nncs1: [O-]c1nncs1; 72.9